**Deprotonation enthalpies, calculated (gas phase, 298.15 K, ±0.03 eV)**

**C[Si](C)(C)C(=NO)c1cncc(CC(=O)C2CCNC2)n1**

ion formed,atom,deprotonation enthalpy (eV)
C[Si](C)(C)C(=N[O-])c1cncc(CC(=O)C2CCNC2)n1,O,14.503
C[Si](C)(C)C(=NO)c1cncc([CH-]C(=O)C2CCNC2)n1,C,14.512
C[Si](C)(C)C(=NO)c1cncc(CC(=O)[C-]2CCNC2)n1,C,15.284
C[Si](C)(C)C(=NO)c1cncc(CC(=O)C2CC[N-]C2)n1,N,16.094

**CC(N)(C#N)CF**

ion formed,atom,deprotonation enthalpy (eV)
CC([NH-])(C#N)CF,N,16.067